Molecules in contact, computed (isolated molecules, best geometry found, against the relaxed molecules far apart, from a machine-learned potential, ±0.4 kJ/mol)

pair,binding energy (kJ/mol),closest contact
CC#CC=S with Cl,24.2,S···H 2.42 Å
FF with CC(C)(C)C,3.4,F···H 2.88 Å
Clc1ccno1 with CC,9.3,N···H 2.79 Å
CCCSC with OC=O,38.4,S···H 2.22 Å